## Calculated conformers (isolated molecules, atoms numbered as in the SMILES, hydrogens last, ±0.4 kJ/mol)

### CN(c1cscn1)[C@]1(S(N)(=O)=O)CCCCC[C@@H]1NO

conformer	shape	energy above the lowest (kJ/mol)
1	C1-N2-C3-C4 -52°; C1-N2-C8-S9 -174°; N2-C8-S9-N10 46°; C8-S9-N10-H26 67°; C17-C18-N19-O20 126°; hydrogen bond N10-H···O20 2.03 Å; hydrogen bond N10-H···N7 2.08 Å	0.00
2	C1-N2-C3-C4 -123°; C1-N2-C8-S9 63°; N2-C8-S9-N10 161°; C8-S9-N10-H26 -102°; C17-C18-N19-O20 89°; hydrogen bond N19-H···O12 2.11 Å	12.77
3	C1-N2-C3-C4 -131°; C1-N2-C8-S9 -87°; N2-C8-S9-N10 44°; C8-S9-N10-H26 -86°; C17-C18-N19-O20 78°; hydrogen bond N10-H···N7 2.19 Å	15.11
4	C1-N2-C3-C4 46°; C1-N2-C8-S9 -75°; N2-C8-S9-N10 174°; C8-S9-N10-H26 -108°; C17-C18-N19-O20 83°; hydrogen bond N19-H···O12 2.06 Å	15.78
5	C1-N2-C3-C4 -128°; C1-N2-C8-S9 -76°; N2-C8-S9-N10 -52°; C8-S9-N10-H26 -147°; C17-C18-N19-O20 55°; hydrogen bond N10-H···N7 2.17 Å	17.11

### CC[Si](C)(C)c1ccc(F)c(C(F)F)c1/C=N/C1CNNC1

conformer	shape	energy above the lowest (kJ/mol)
1	C1-C2-Si3-C4 -67°; C2-Si3-C6-C7 -130°; C9-C11-C12-F13 -127°; C11-C15-C16-N17 -140°; C16-N17-C18-C19 -105°	0.00
2	C1-C2-Si3-C4 52°; C2-Si3-C6-C7 -13°; C9-C11-C12-F13 -123°; C11-C15-C16-N17 -151°; C16-N17-C18-C19 139°	3.06
3	C1-C2-Si3-C4 173°; C2-Si3-C6-C7 -81°; C9-C11-C12-F13 -116°; C11-C15-C16-N17 129°; C16-N17-C18-C19 101°	9.99
4	C1-C2-Si3-C4 174°; C2-Si3-C6-C7 -75°; C9-C11-C12-F13 -134°; C11-C15-C16-N17 92°; C16-N17-C18-C19 112°	12.97
5	C1-C2-Si3-C4 57°; C2-Si3-C6-C7 -125°; C9-C11-C12-F13 -113°; C11-C15-C16-N17 44°; C16-N17-C18-C19 119°	17.37

### CC[Si](C)(C)c1ccc(F)c(C(F)F)c1/C=N\C1CNNC1

conformer	shape	energy above the lowest (kJ/mol)
1	C1-C2-Si3-C4 63°; C2-Si3-C6-C7 -40°; C9-C11-C12-F13 -110°; C11-C15-C16-N17 -93°; C16-N17-C18-C19 120°	0.00
2	C1-C2-Si3-C4 -69°; C2-Si3-C6-C7 82°; C9-C11-C12-F13 -110°; C11-C15-C16-N17 -92°; C16-N17-C18-C19 119°	0.64
3	C1-C2-Si3-C4 -53°; C2-Si3-C6-C7 12°; C9-C11-C12-F13 137°; C11-C15-C16-N17 -82°; C16-N17-C18-C19 -122°	2.48
4	C1-C2-Si3-C4 59°; C2-Si3-C6-C7 1°; C9-C11-C12-F13 -63°; C11-C15-C16-N17 -72°; C16-N17-C18-C19 -124°	2.73

### OCCNCO[C@H]1CCCNc2nonc21

conformer	shape	energy above the lowest (kJ/mol)
1	H17-O1-C2-C3 -41°; O1-C2-C3-N4 55°; C2-C3-N4-C5 81°; C3-N4-C5-O6 61°; N4-C5-O6-C7 -177°; hydrogen bond O1-H···N4 2.26 Å	0.00
2	H17-O1-C2-C3 128°; O1-C2-C3-N4 -65°; C2-C3-N4-C5 -78°; C3-N4-C5-O6 81°; N4-C5-O6-C7 57°; hydrogen bond O1-H···N15 2.07 Å	3.64
3	H17-O1-C2-C3 -80°; O1-C2-C3-N4 57°; C2-C3-N4-C5 162°; C3-N4-C5-O6 58°; N4-C5-O6-C7 179°	5.23
4	H17-O1-C2-C3 155°; O1-C2-C3-N4 -80°; C2-C3-N4-C5 49°; C3-N4-C5-O6 -76°; N4-C5-O6-C7 151°; hydrogen bond O1-H···N15 2.14 Å	5.46
5	H17-O1-C2-C3 66°; O1-C2-C3-N4 61°; C2-C3-N4-C5 -174°; C3-N4-C5-O6 62°; N4-C5-O6-C7 171°	8.08